Bonds broken and formed (calculated, isolated molecules, 298.15 K, bond dissociation enthalpies in kcal/mol, from a machine-learned potential, ±0.5 kcal/mol)

FC(F)C1CC=CCC1 + Br -> BrC1CC=CCC1 + FCF
Broken: C-C in FC(F)C1CC=CCC1 95.3, Br-H in Br 87.2
Formed: C-Br in BrC1CC=CCC1 71.8, C-H in FCF 101.6
ΔH = 182.5 - 173.4 = 9.1 kcal/mol

CCCC#CCN(C)C + F -> CCCC#CCF + CNC
Broken: C-N in CCCC#CCN(C)C 67.7, F-H in F 136.3
Formed: C-F in CCCC#CCF 97.9, N-H in CNC 93.8
ΔH = 204.0 - 191.7 = 12.3 kcal/mol

CC(C)(O)CCN + OO -> CC(C)(O)O + NCCO
Broken: C-C in CC(C)(O)CCN 88.2, O-O in OO 50.1
Formed: C-O in CC(C)(O)O 100.6, C-O in NCCO 96.7
ΔH = 138.3 - 197.3 = -59.0 kcal/mol

CC(=O)S(C)(=O)=O + S -> CS(=O)(=O)C(=O)CS + [H][H]
Broken: C-H in CC(=O)S(C)(=O)=O 96.9, S-H in S 90.9
Formed: C-S in CS(=O)(=O)C(=O)CS 67.2, H-H in [H][H] 104.1
ΔH = 187.8 - 171.3 = 16.5 kcal/mol

c1nc2nnncc2o1 + ClCl -> Clc1nc2nnncc2o1 + Cl
Broken: C-H in c1nc2nnncc2o1 119.3, Cl-Cl in ClCl 57.8
Formed: C-Cl in Clc1nc2nnncc2o1 99.5, H-Cl in Cl 103.0
ΔH = 177.1 - 202.5 = -25.4 kcal/mol